Computed conformers (gas phase, atoms numbered as in the SMILES, hydrogens last, from a machine-learned potential, ±0.4 kJ/mol):

C=C(C#N)/C=C/C(F)(F)F:

conformer	shape	ΔE (kJ/mol)
1	C1-C2-C5-C6 -180°; C5-C6-C7-F8 0°	0.00
2	C1-C2-C5-C6 -36°; C5-C6-C7-F8 119°	14.41

C=C(C#N)/C=C\C(F)(F)F:

conformer	shape	ΔE (kJ/mol)
1	C1-C2-C5-C6 -46°; C5-C6-C7-F8 84°	0.00
2	C1-C2-C5-C6 -180°; C5-C6-C7-F8 180°	1.97

C[C@@H](CS(C)(=O)=O)c1ccc(C(=O)CC(N)=O)nn1:

conformer	shape	ΔE (kJ/mol)
1	C1-C2-C3-S4 -173°; C2-C3-S4-C5 -91°; C1-C2-C8-C9 120°; C10-C11-C12-O13 3°; C11-C12-C14-C15 160°; hydrogen bond N16-H···O13 1.98 Å	0.00
2	C1-C2-C3-S4 -165°; C2-C3-S4-C5 -178°; C1-C2-C8-C9 113°; C10-C11-C12-O13 -1°; C11-C12-C14-C15 166°; hydrogen bond N16-H···O13 1.97 Å	0.25
3	C1-C2-C3-S4 -164°; C2-C3-S4-C5 -178°; C1-C2-C8-C9 114°; C10-C11-C12-O13 0°; C11-C12-C14-C15 158°; hydrogen bond N16-H···O13 1.99 Å	0.29
4	C1-C2-C3-S4 -74°; C2-C3-S4-C5 -169°; C1-C2-C8-C9 106°; C10-C11-C12-O13 11°; C11-C12-C14-C15 63°	7.98
5	C1-C2-C3-S4 -164°; C2-C3-S4-C5 76°; C1-C2-C8-C9 113°; C10-C11-C12-O13 8°; C11-C12-C14-C15 62°	8.10

CS(=O)(=O)NC(=S)NCO:

conformer	shape	ΔE (kJ/mol)
1	C1-S2-N5-C6 -66°; S2-N5-C6-S7 155°; N5-C6-N8-C9 -178°; C6-N8-C9-O10 70°; N8-C9-O10-H18 -70°; hydrogen bond N8-H···O3 2.00 Å	0.00
2	C1-S2-N5-C6 64°; S2-N5-C6-S7 -151°; N5-C6-N8-C9 -178°; C6-N8-C9-O10 70°; N8-C9-O10-H18 -73°; hydrogen bond N8-H···O4 1.97 Å	0.03
3	C1-S2-N5-C6 66°; S2-N5-C6-S7 -155°; N5-C6-N8-C9 176°; C6-N8-C9-O10 162°; N8-C9-O10-H18 -76°; hydrogen bond N8-H···O4 2.00 Å	17.14
4	C1-S2-N5-C6 -64°; S2-N5-C6-S7 150°; N5-C6-N8-C9 -179°; C6-N8-C9-O10 170°; N8-C9-O10-H18 -81°; hydrogen bond N8-H···O3 1.99 Å	17.31

N=C(CC(F)(F)F)OCBr:

conformer	shape	ΔE (kJ/mol)
1	N1-C2-C3-C4 103°; C2-C3-C4-F5 -177°; N1-C2-O8-C9 -9°; C2-O8-C9-Br10 77°	0.00
2	N1-C2-C3-C4 -78°; C2-C3-C4-F5 -57°; N1-C2-O8-C9 2°; C2-O8-C9-Br10 175°	0.11
3	N1-C2-C3-C4 102°; C2-C3-C4-F5 62°; N1-C2-O8-C9 3°; C2-O8-C9-Br10 -76°	2.00
4	N1-C2-C3-C4 -98°; C2-C3-C4-F5 180°; N1-C2-O8-C9 -159°; C2-O8-C9-Br10 69°	11.46
5	N1-C2-C3-C4 -100°; C2-C3-C4-F5 -62°; N1-C2-O8-C9 3°; C2-O8-C9-Br10 180°	14.82

O=C([C@@H]1CCNCC[C@@H](Cl)C1)[C@H]1CCC[C@@H]2CNCS[C@@H]21:

conformer	shape	ΔE (kJ/mol)
1	O1-C2-C3-C4 84°; O1-C2-C12-C13 -17°; C2 on C12 axial; C17 on C16 equatorial; S20 on C21 axial; C15 on C16 axial; C12 on C21 equatorial	0.00
2	O1-C2-C3-C4 31°; O1-C2-C12-C13 -109°; C2 on C12 axial; C17 on C16 equatorial; S20 on C21 axial; C15 on C16 axial; C12 on C21 equatorial	1.78
3	O1-C2-C3-C4 56°; O1-C2-C12-C13 -115°; C2 on C12 axial; C17 on C16 equatorial; S20 on C21 axial; C15 on C16 axial; C12 on C21 equatorial	2.20
4	O1-C2-C3-C4 -100°; O1-C2-C12-C13 -65°; C2 on C12 axial; C17 on C16 equatorial; S20 on C21 axial; C15 on C16 axial; C12 on C21 equatorial	12.64
5	O1-C2-C3-C4 11°; O1-C2-C12-C13 -54°; C2 on C12 axial; C17 on C16 equatorial; S20 on C21 axial; C15 on C16 axial; C12 on C21 equatorial	18.76